## Reaction enthalpies from bond strengths, computed (isolated molecules, 298.15 K, bond dissociation enthalpies in kJ/mol, machine-learned potential, ±2 kJ/mol)

C=C(C)C=C(C)C1CC1 + [H][H] → C=C(C)C=CC + C1CC1: ΔH -35.1 kJ/mol
  broken: C-C in C=C(C)C=C(C)C1CC1 437.0, H-H in [H][H] 435.4
  formed: C-H in C=C(C)C=CC 452.8, C-H in C1CC1 454.7